# Bond dissociation enthalpies, calculated (isolated molecules, 298.15 K, ±2 kJ/mol)

## CC(N)CCC(N)=O

bond  radicals formed                         bond dissociation enthalpy (kJ/mol)
C-C   methyl radical, [CH3] + N[CH]CCC(N)=O   350
C-C   C[CH]N + [CH2]CC(N)=O                   351
C-N   C[CH]CCC(N)=O + amino radical, [NH2]    366
C-C   [CH2]CC(C)N + N[C]=O                    368
C-C   [CH2]C(C)N + [CH2]C(N)=O                368
C-H   C[C](N)CCC(N)=O + hydrogen atom, [H]    388
C-H   CC(N)C[CH]C(N)=O + hydrogen atom, [H]   396
C-H   CC(N)[CH]CC(N)=O + hydrogen atom, [H]   411
C-N   CC(N)CC[C]=O + amino radical, [NH2]     414
N-H   CC([NH])CCC(N)=O + hydrogen atom, [H]   422
C-H   [CH2]C(N)CCC(N)=O + hydrogen atom, [H]  425
N-H   CC(N)CCC([NH])=O + hydrogen atom, [H]   474

## CCC(N)C(=O)NC

bond  radicals formed                           bond dissociation enthalpy (kJ/mol)
C-C   ethyl radical, [CH2]C + CNC(=O)[CH]N      306
C-N   CC[CH]C(=O)NC + amino radical, [NH2]      346
C-C   CC[CH]N + CN[C]=O                         347
C-H   CC[C](N)C(=O)NC + hydrogen atom, [H]      357
C-C   methyl radical, [CH3] + [CH2]C(N)C(=O)NC  376
C-H   [CH2]NC(=O)C(N)CC + hydrogen atom, [H]    389
C-N   CCC(N)C([NH])=O + methyl radical, [CH3]   403
C-N   CCC(N)[C]=O + C[NH]                       409
C-H   C[CH]C(N)C(=O)NC + hydrogen atom, [H]     411
N-H   CCC([NH])C(=O)NC + hydrogen atom, [H]     418
C-H   [CH2]CC(N)C(=O)NC + hydrogen atom, [H]    421
N-H   CCC(N)C(=O)[N]C + hydrogen atom, [H]      455

## COCc1ccncn1

bond  radicals formed                        bond dissociation enthalpy (kJ/mol)
C-O   methoxy radical, C[O] + [CH2]c1ccncn1  316
C-H   CO[CH]c1ccncn1 + hydrogen atom, [H]    349
C-O   methyl radical, [CH3] + [O]Cc1ccncn1   351
C-C   [CH2]OC + [c]1ccncn1                   402
C-H   [CH2]OCc1ccncn1 + hydrogen atom, [H]   406
C-H   COCc1c[c]ncn1 + hydrogen atom, [H]     447
C-H   COCc1ccn[c]n1 + hydrogen atom, [H]     455
C-H   COCc1[c]cncn1 + hydrogen atom, [H]     483

## CC(C)(C)COCF

bond  radicals formed                          bond dissociation enthalpy (kJ/mol)
C-O   [CH2]C(C)(C)C + [O]CF                    358
C-C   tert-butyl radical, C[C](C)C + [CH2]OCF  362
C-C   methyl radical, [CH3] + C[C](C)COCF      369
C-O   CC(C)(C)C[O] + [CH2]F                    391
C-H   CC(C)(C)[CH]OCF + hydrogen atom, [H]     410
C-H   CC(C)(C)CO[CH]F + hydrogen atom, [H]     415
C-H   [CH2]C(C)(C)COCF + hydrogen atom, [H]    429
C-F   [CH2]OCC(C)(C)C + fluorine atom, [F]     485

## COc1cncc(C)c1

bond  radicals formed                         bond dissociation enthalpy (kJ/mol)
C-O   methyl radical, [CH3] + Cc1cncc([O])c1  272
C-H   [CH2]c1cncc(OC)c1 + hydrogen atom, [H]  375
C-H   [CH2]Oc1cncc(C)c1 + hydrogen atom, [H]  409
C-O   methoxy radical, C[O] + Cc1c[c]cnc1     423
C-C   COc1c[c]cnc1 + methyl radical, [CH3]    433
C-H   COc1[c]ncc(C)c1 + hydrogen atom, [H]    442
C-H   COc1cn[c]c(C)c1 + hydrogen atom, [H]    450
C-H   COc1[c]c(C)cnc1 + hydrogen atom, [H]    468

## CSCC(=O)N(C)CN

bond  radicals formed                           bond dissociation enthalpy (kJ/mol)
C-S   C[S] + [CH2]C(=O)N(C)CN                   297
C-S   methyl radical, [CH3] + CN(CN)C(=O)C[S]   317
C-C   [CH2]SC + CN([C]=O)CN                     330
C-N   [CH2]N(C)C(=O)CSC + amino radical, [NH2]  345
C-N   C[N]C(=O)CSC + [CH2]N                     361
C-H   CS[CH]C(=O)N(C)CN + hydrogen atom, [H]    371
C-N   CSCC(=O)[N]CN + methyl radical, [CH3]     376
C-N   CSC[C]=O + C[N]CN                         384
C-H   CSCC(=O)N(C)[CH]N + hydrogen atom, [H]    387
C-H   [CH2]N(CN)C(=O)CSC + hydrogen atom, [H]   389
C-H   [CH2]SCC(=O)N(C)CN + hydrogen atom, [H]   395
N-H   CSCC(=O)N(C)C[NH] + hydrogen atom, [H]    428

## Fc1cccnn1

bond  radicals formed                   bond dissociation enthalpy (kJ/mol)
C-H   Fc1cc[c]nn1 + hydrogen atom, [H]  461
C-H   Fc1c[c]cnn1 + hydrogen atom, [H]  469
C-H   Fc1[c]ccnn1 + hydrogen atom, [H]  473
C-F   fluorine atom, [F] + [c]1cccnn1   525

## 2-(2-oxopropyl)thiophene, CC(=O)Cc1cccs1

bond  radicals formed                          bond dissociation enthalpy (kJ/mol)
C-C   acetyl radical, C[C]=O + [CH2]c1cccs1    285
C-H   CC(=O)[CH]c1cccs1 + hydrogen atom, [H]   334
C-C   methyl radical, [CH3] + O=[C]Cc1cccs1    356
C-H   [CH2]C(=O)Cc1cccs1 + hydrogen atom, [H]  402
C-C   [CH2]C(C)=O + [c]1cccs1                  425
C-H   CC(=O)Cc1[c]ccs1 + hydrogen atom, [H]    483
C-H   CC(=O)Cc1c[c]cs1 + hydrogen atom, [H]    483
C-H   CC(=O)Cc1cc[c]s1 + hydrogen atom, [H]    492